Calculated bond strengths of O=CCC(Cl)C(=O)O (isolated molecules, 298.15 K, ±0.5 kcal/mol):

bond	radicals formed	bond dissociation enthalpy (kcal/mol)
C-C	[CH]=O (formyl radical) + [CH2]C(Cl)C(=O)O	83.7
C-C	[CH2]C=O + O=C(O)[CH]Cl	75.5
C-Cl	O=CC[CH]C(=O)O + [Cl] (chlorine atom)	75.1
C-C	O=CC[CH]Cl + O=[C]O	87.5
C-O	O=[C]C(Cl)CC=O + [OH] (hydroxyl radical)	110.6
C-H	O=[C]CC(Cl)C(=O)O + [H] (hydrogen atom)	90.5
C-H	O=C[CH]C(Cl)C(=O)O + [H] (hydrogen atom)	93.9
C-H	O=CC[C](Cl)C(=O)O + [H] (hydrogen atom)	90.7
O-H	[O]C(=O)C(Cl)CC=O + [H] (hydrogen atom)	111.5